# Conformers (computed, gas phase, atoms numbered as in the SMILES, hydrogens last, ±0.4 kJ/mol)

## C=C[C@@H](O/C=C/C(N)=O)[Si](C)(C)C

| conformer | shape | energy above the lowest (kJ/mol) |
| --- | --- | --- |
| 1 | C1-C2-C3-O4 -13°; C2-C3-O4-C5 -79°; C3-O4-C5-C6 4°; C5-C6-C7-N8 -177°; C6-C7-N8-H20 171° | 0.0 |
| 2 | C1-C2-C3-O4 149°; C2-C3-O4-C5 -72°; C3-O4-C5-C6 1°; C5-C6-C7-N8 -178°; C6-C7-N8-H20 171° | 0.7 |
| 3 | C1-C2-C3-O4 -10°; C2-C3-O4-C5 -77°; C3-O4-C5-C6 178°; C5-C6-C7-N8 178°; C6-C7-N8-H20 -171° | 2.0 |
| 4 | C1-C2-C3-O4 -10°; C2-C3-O4-C5 -149°; C3-O4-C5-C6 -173°; C5-C6-C7-N8 179°; C6-C7-N8-H20 -14° | 6.6 |

## C=C[C@@H](O/C=C/C(N)=O)c1ccc(C#N)cc1

| conformer | shape | energy above the lowest (kJ/mol) |
| --- | --- | --- |
| 1 | C1-C2-C3-O4 123°; C2-C3-O4-C5 -165°; C3-O4-C5-C6 -4°; C5-C6-C7-N8 178°; C6-C7-N8-H24 -172° | 0.0 |
| 2 | C1-C2-C3-O4 124°; C2-C3-O4-C5 -166°; C3-O4-C5-C6 -3°; C5-C6-C7-N8 179°; C6-C7-N8-H24 8° | 0.3 |
| 3 | C1-C2-C3-O4 -1°; C2-C3-O4-C5 -166°; C3-O4-C5-C6 -3°; C5-C6-C7-N8 176°; C6-C7-N8-H24 -16° | 0.4 |
| 4 | C1-C2-C3-O4 132°; C2-C3-O4-C5 -77°; C3-O4-C5-C6 2°; C5-C6-C7-N8 -178°; C6-C7-N8-H24 172° | 3.2 |
| 5 | C1-C2-C3-O4 0°; C2-C3-O4-C5 -169°; C3-O4-C5-C6 -176°; C5-C6-C7-N8 -179°; C6-C7-N8-H24 7° | 4.4 |

## C=C[C@@H](O/C=C\C(N)=O)c1ccc(C#N)cc1

| conformer | shape | energy above the lowest (kJ/mol) |
| --- | --- | --- |
| 1 | C1-C2-C3-O4 -126°; C2-C3-O4-C5 -167°; C3-O4-C5-C6 -159°; C5-C6-C7-N8 2°; C6-C7-N8-H24 -173° | 0.0 |
| 2 | C1-C2-C3-O4 121°; C2-C3-O4-C5 -170°; C3-O4-C5-C6 -161°; C5-C6-C7-N8 0°; C6-C7-N8-H24 -172° | 1.4 |
| 3 | C1-C2-C3-O4 -6°; C2-C3-O4-C5 -75°; C3-O4-C5-C6 172°; C5-C6-C7-N8 1°; C6-C7-N8-H24 175° | 2.2 |
| 4 | C1-C2-C3-O4 6°; C2-C3-O4-C5 -169°; C3-O4-C5-C6 -155°; C5-C6-C7-N8 2°; C6-C7-N8-H24 -14° | 2.4 |